# Calculated geometry and vibrations (gas phase, Å, at the energy minimum)

## Cc1ccc(CSCCC#N)cc1, C11H13NS

26
C11H13NS
H 0.5562 3.1601 2.4858
H 1.8998 0.7299 -2.2876
C 2.1452 2.0067 1.8146
C -0.5714 -0.4263 -1.7256
H 1.6059 3.9514 1.3100
C 0.6920 -0.9958 0.2306
C -0.2558 -1.9637 0.5558
H -0.1255 -2.5559 1.4527
H 2.4337 0.7462 -0.6073
C 0.1599 2.6053 0.4354
S 0.9070 2.5294 -1.2042
H -0.7076 0.1836 -2.6097
H -2.1181 -4.1836 -0.4221
H -0.6229 3.3582 0.3609
H 1.5488 -0.8406 0.8740
H -2.3706 -1.5413 -2.0399
N 2.9387 1.1888 2.0101
C 1.1141 3.0125 1.5597
H -2.4020 -3.4415 1.1475
C -1.3676 -2.1796 -0.2528
C -1.5109 -1.3930 -1.3989
H -3.3707 -2.9616 -0.2480
H -0.3177 1.6498 0.6526
C 1.5646 0.8285 -1.2547
C 0.5466 -0.2198 -0.9158
C -2.3719 -3.2477 0.0770

Vibrational wavenumbers, cm⁻¹: 15, 33, 52, 58, 93, 118, 147, 192, 278, 293, 324, 348, 371, 380, 415, 468, 536, 555, 648, 668, 702, 744, 763, 800, 833, 846, 860, 900, 927, 970, 985, 992, 1009, 1041, 1043, 1064, 1129, 1172, 1199, 1204, 1230, 1241, 1245, 1280, 1325, 1330, 1351, 1365, 1417, 1443, 1465, 1472, 1482, 1497, 1502, 1555, 1624, 1664, 2297, 3039, 3056, 3061, 3064, 3106, 3110, 3122, 3128, 3132, 3167, 3171, 3183, 3187
Zero-point energy: 559 kJ/mol
Entropy at 298.15 K (vibrations below 60 cm^-1 counted as 60): 489.5 J/(mol K)
Rotational constants (GHz): 1.201, 0.426, 0.366

## F[C@H]1CC[C@H]2CC[C@@H]2C1, C8H13F

22
C8H13F
H 1.1251 0.4429 -1.7780
H -3.0368 0.7338 -0.1173
H -1.2553 1.9680 -1.4210
H 0.6409 -2.1669 -0.9564
C -1.0949 1.9201 -0.3434
H -1.0933 -0.4453 -1.0903
C 0.8487 -1.7945 0.0509
H 0.3000 1.1317 1.0717
C -0.4813 -1.3965 0.7158
C -2.0432 0.8657 0.3046
H -1.1770 -2.2358 0.6708
H 2.1009 1.3938 -0.6507
H -1.0799 2.9259 0.0696
H 2.7331 -1.0228 -0.6393
C 0.0568 0.9607 0.0190
C -0.9577 -0.1773 -0.0348
H 1.3334 -2.6045 0.5962
F 2.3265 -0.3392 1.1948
C 1.8628 -0.6612 -0.0896
C 1.3290 0.6265 -0.7198
H -2.1191 1.0282 1.3798
H -0.3187 -1.1533 1.7676

Vibrational wavenumbers, cm⁻¹: 130, 169, 248, 302, 339, 371, 415, 491, 505, 585, 709, 767, 796, 825, 866, 908, 920, 949, 956, 978, 1002, 1034, 1068, 1116, 1142, 1158, 1163, 1175, 1200, 1236, 1243, 1262, 1264, 1295, 1313, 1326, 1340, 1378, 1384, 1393, 1417, 1431, 1475, 1485, 1489, 1503, 1511, 2989, 3030, 3031, 3039, 3041, 3059, 3062, 3065, 3086, 3091, 3094, 3119, 3130
Zero-point energy: 520 kJ/mol
Entropy at 298.15 K (vibrations below 60 cm^-1 counted as 60): 357.2 J/(mol K)
Rotational constants (GHz): 2.837, 1.350, 1.096

## F[C@H]1CC[C@@H]2CC[C@H]2C1, C8H13F

22
C8H13F
C -1.5393 0.7551 -0.9369
H 0.6866 -1.3934 -0.3876
H 2.3597 -1.4859 1.4253
C -0.0743 1.0164 -1.2712
H 0.2364 0.3495 -2.0784
H -1.2641 -0.3583 1.7058
C 2.1711 0.4785 0.2746
C 1.7310 -0.6076 1.3021
H 0.0447 2.0461 -1.6102
C 0.6674 0.6947 0.0053
H 0.2964 1.3485 0.8041
H 2.6684 0.0195 -0.5799
H -1.1882 -2.0283 1.1502
C -1.8300 -0.6363 -0.3795
C -0.9904 -0.9956 0.8609
H -2.8968 -0.6987 -0.1648
H 2.7578 1.3217 0.6307
F -2.3116 0.9208 -2.0874
C 0.4432 -0.7436 0.4612
H -1.6180 -1.3575 -1.1729
H -1.8815 1.5137 -0.2273
H 1.5316 -0.1595 2.2757

Vibrational wavenumbers, cm⁻¹: 130, 193, 270, 294, 332, 372, 395, 468, 501, 512, 648, 776, 811, 830, 882, 914, 937, 962, 972, 981, 1026, 1049, 1073, 1117, 1146, 1154, 1166, 1188, 1213, 1236, 1253, 1261, 1268, 1281, 1295, 1315, 1336, 1347, 1398, 1400, 1415, 1430, 1489, 1492, 1501, 1509, 1510, 2994, 3008, 3032, 3032, 3040, 3044, 3062, 3063, 3084, 3095, 3100, 3122, 3133
Zero-point energy: 520 kJ/mol
Entropy at 298.15 K (vibrations below 60 cm^-1 counted as 60): 357.8 J/(mol K)
Rotational constants (GHz): 3.255, 1.182, 0.927